**Effects of one substituent (computed, gas phase, 298.15 K, from a machine-learned potential, ±0.5 kcal/mol)**

Bond dissociation enthalpy:

substituent: molecule, product, bond dissociation enthalpy (kcal/mol)
ethynyl: C#CCCC(C)C#C, C#CC[CH2] + C#C[CH]C, 78.7
tert-butyl: C#CCCC(C)C(C)(C)C, C#CC[CH2] + C[CH]C(C)(C)C, 86.5
methoxy: C#CCCC(C)OC, C#CC[CH2] + C[CH]OC, 87.1
benzyl: C#CCCC(C)Cc1ccccc1, C#CC[CH2] + C[CH]Cc1ccccc1, 89.5
H: C#CCCCC, C#CC[CH2] + [CH2]C, 89.6
hydroxymethyl: C#CCCC(C)CO, C#CC[CH2] + C[CH]CO, 89.7
trifluoromethyl: C#CCCC(C)C(F)(F)F, C#CC[CH2] + C[CH]C(F)(F)F, 91.1
fluoro: C#CCCC(C)F, C#CC[CH2] + C[CH]F, 92.5

Proton affinity:

substituent: molecule, product, proton affinity (kcal/mol)
cyano: N#CCNS(=O)(=O)CF, N#CCNS(=O)(=[OH+])CF, 178.6
trifluoromethyl: O=S(=O)(CF)NCC(F)(F)F, O=S(=[OH+])(CF)NCC(F)(F)F, 180.5
ethynyl: C#CCNS(=O)(=O)CF, C#CCNS(=O)(=[OH+])CF, 184.0
mercapto: O=S(=O)(CF)NCS, O=S(=[OH+])(CF)NCS, 185.4
methyl: CCNS(=O)(=O)CF, CCNS(=O)(=[OH+])CF, 188.0
vinyl: C=CCNS(=O)(=O)CF, C=CCNS(=O)(=[OH+])CF, 189.1
formyl: O=CCNS(=O)(=O)CF, O=CCNS(=O)(=[OH+])CF, 191.3
benzyl: O=S(=O)(CF)NCCc1ccccc1, O=S(=[OH+])(CF)NCCc1ccccc1, 194.5

substituent: molecule, product, proton affinity (kcal/mol)
H: CS(=O)(=O)CC(N)C#N, CS(=O)(=O)CC(N)C#[NH+], 189.9
methoxycarbonyl: COC(=O)C(N)(C#N)CS(C)(=O)=O, COC(=O)C(N)(C#[NH+])CS(C)(=O)=O, 191.9
carboxymethyl: CS(=O)(=O)CC(N)(C#N)CC(=O)O, CS(=O)(=O)CC(N)(C#[NH+])CC(=O)O, 196.0
vinyl: C=CC(N)(C#N)CS(C)(=O)=O, C=CC(N)(C#[NH+])CS(C)(=O)=O, 196.2
methoxymethyl: COCC(N)(C#N)CS(C)(=O)=O, COCC(N)(C#[NH+])CS(C)(=O)=O, 197.0
4-aminophenyl: CS(=O)(=O)CC(N)(C#N)c1ccc(N)cc1, CS(=O)(=O)CC(N)(C#[NH+])c1ccc(N)cc1, 199.2